Deprotonation enthalpies, calculated (isolated molecules, 298.15 K, ±0.02 eV):

C=C=CCC(C)=O:

ion formed: atom, deprotonation enthalpy (eV)
C=C=C[CH-]C(C)=O: C, 15.283
C=C=CCC([CH2-])=O: C, 15.746

Nc1ccc(Cl)nc1:

[NH-]c1ccc(Cl)nc1: N, 15.411